Computed conformers of CO[C@@H]1C[C@@H](/C=C/c2ccncc2)[C@H](NO)S1 (isolated molecules, atoms numbered as in the SMILES, hydrogens last, ±0.4 kJ/mol)

conformer: shape, energy above the lowest (kJ/mol)
1: C1-O2-C3-C4 -173°; C4-C5-C6-C7 -2°; C6-C7-C8-C9 7°; C5-C14-N15-O16 -66°; C14-N15-O16-H33 -45°, 0.0
2: C1-O2-C3-C4 -177°; C4-C5-C6-C7 -123°; C6-C7-C8-C9 16°; C5-C14-N15-O16 169°; C14-N15-O16-H33 117°, 5.4
3: C1-O2-C3-C4 -174°; C4-C5-C6-C7 -2°; C6-C7-C8-C9 168°; C5-C14-N15-O16 54°; C14-N15-O16-H33 127°, 6.1
4: C1-O2-C3-C4 -173°; C4-C5-C6-C7 -122°; C6-C7-C8-C9 13°; C5-C14-N15-O16 83°; C14-N15-O16-H33 -129°, 7.2
5: C1-O2-C3-C4 -174°; C4-C5-C6-C7 111°; C6-C7-C8-C9 164°; C5-C14-N15-O16 85°; C14-N15-O16-H33 -128°, 10.3